Computed reaction enthalpies from bond strengths (isolated molecules, 298.15 K, bond dissociation enthalpies in kJ/mol, machine-learned potential, ±2 kJ/mol)

CC1CCC(CO)CC1 + BrBr -> CBr + OCC1CCC(Br)CC1: ΔH -31 kJ/mol
  broken: C-C in CC1CCC(CO)CC1 374, Br-Br in BrBr 192
  formed: C-Br in CBr 294, C-Br in OCC1CCC(Br)CC1 303

CCC1CCC(Br)CC1 + CCl -> CC1CCC(Br)CC1 + CCCl: ΔH -11 kJ/mol
  broken: C-C in CCC1CCC(Br)CC1 368, C-Cl in CCl 350
  formed: C-C in CC1CCC(Br)CC1 375, C-Cl in CCCl 354

CCC1CCC(C(C)(C)C)CC1 + ClCl -> CC(C)(C)C1CCC(Cl)CC1 + CCCl: ΔH -106 kJ/mol
  broken: C-C in CCC1CCC(C(C)(C)C)CC1 368, Cl-Cl in ClCl 242
  formed: C-Cl in CC(C)(C)C1CCC(Cl)CC1 362, C-Cl in CCCl 354

CCC1CCC(C2CC2)CC1 + N -> NC1CC1 + CCC1CCCCC1: ΔH 47 kJ/mol
  broken: C-C in CCC1CCC(C2CC2)CC1 412, N-H in N 449
  formed: C-N in NC1CC1 400, C-H in CCC1CCCCC1 414

CCC1CCC(S(C)(=O)=O)CC1 + BrBr -> CS(=O)(=O)C1CCC(CCBr)CC1 + Br: ΔH -48 kJ/mol
  broken: C-H in CCC1CCC(S(C)(=O)=O)CC1 423, Br-Br in BrBr 192
  formed: C-Br in CS(=O)(=O)C1CCC(CCBr)CC1 298, H-Br in Br 365

CCC1CCC(S)CC1 + O -> OC1CCC(S)CC1 + CC: ΔH 40 kJ/mol
  broken: C-C in CCC1CCC(S)CC1 368, O-H in O 496
  formed: C-O in OC1CCC(S)CC1 401, C-H in CC 423

CCC1CCCCC1 + Cl -> CC(Cl)C1CCCCC1 + [H][H]: ΔH 53 kJ/mol
  broken: C-H in CCC1CCCCC1 413, Cl-H in Cl 431
  formed: C-Cl in CC(Cl)C1CCCCC1 356, H-H in [H][H] 435